Electron affinities of radicals (computed, gas phase, 298.15 K, ±1.8 kJ/mol)

radical: anion; electron affinity (kJ/mol)
CS[CH]C(=O)S: CS[CH-]C(=O)S; 208
CSCC(=O)[S]: CSCC(=O)[S-]; 277
N#C[CH]C(=O)S: N#C[CH-]C(=O)S; 311
N#CCC(=O)[S]: N#CCC(=O)[S-]; 336
N[CH]C(=O)S: N[CH-]C(=O)S; 139
NCC(=O)[S]: NCC(=O)[S-]; 288
O=C([S])CB(O)O: O=C([S-])CB(O)O; 308
O=C(S)[CH]B(O)O: O=C(S)[CH-]B(O)O; 279
[O]B(O)CC(=O)S: O=C(S)CB([O-])O; 350
O=C([S])CCF: O=C([S-])CCF; 301
O=C(S)[CH]CF: O=C(S)[CH-]CF; 248
O=C([S])CCO: O=C([S-])CCO; 308
O=C(S)[CH]CO: O=C(S)[CH-]CO; 235